Proton affinities (computed, gas phase, 298.15 K, ±0.02 eV)

CC(C)(C)c1cc(CN)no1

| ion formed | atom | proton affinity (eV) |
| --- | --- | --- |
| CC(C)(C)c1cc(CN)[nH+]o1 | N | 9.611 |
| CC(C)(C)c1cc(C[NH3+])no1 | N | 9.601 |

C#CC1CCC(c2ccco2)C1=O

| ion formed | atom | proton affinity (eV) |
| --- | --- | --- |
| C#CC1CCC(c2ccco2)C1=[OH+] | O | 8.757 |

[N-]=[N+]=NC=CCC(=O)O

| ion formed | atom | proton affinity (eV) |
| --- | --- | --- |
| [N-]=[N+]=NC=CCC(O)=[OH+] | O | 8.774 |

Cc1cc(CN)on1

| ion formed | atom | proton affinity (eV) |
| --- | --- | --- |
| Cc1cc(CN)o[nH+]1 | N | 9.321 |
| Cc1cc(C[NH3+])on1 | N | 9.263 |

OCOc1cccc(Cc2ccccc2)c1

| ion formed | atom | proton affinity (eV) |
| --- | --- | --- |
| [OH2+]COc1cccc(Cc2ccccc2)c1 | O | 8.389 |
| OC[OH+]c1cccc(Cc2ccccc2)c1 | O | 8.364 |

O=[N+]([O-])C1CSC1F

| ion formed | atom | proton affinity (eV) |
| --- | --- | --- |
| O=[N+]([O-])C1C[SH+]C1F | S | 7.668 |